Calculated positions (Å), relaxed positions (Å), forces (kJ/mol/Å, ±0.9) and work on the way back, half of force times distance (kJ/mol), distorted molecules. Atoms in the order of the SMILES, hydrogens last

# C#C[C@@H]1N[C@@H]1COC

C1: at (-2.798, -1.383, 0.335); relaxed (-2.804, -1.447, 0.429); force (-18.3, -59.0, 30.5); work (3.4)
C2: at (-1.850, -1.076, 1.039); relaxed (-1.857, -1.050, 1.063); force (45.1, 35.1, 17.4); work (0.5)
C3: at (-0.658, -0.565, 1.840); relaxed (-0.748, -0.568, 1.845); force (-651.0, -154.6, -330.7); work (28.7)
N4: at (-0.422, 0.826, 1.794); relaxed (-0.413, 0.871, 1.836); force (198.2, 54.2, 409.3); work (10.7)
C5: at (0.394, -0.063, 1.145); relaxed (0.492, -0.077, 1.184); force (913.1, -28.5, 98.7); work (46.9)
C6: at (0.693, -0.124, -0.255); relaxed (0.609, -0.098, -0.305); force (-153.2, 91.7, -185.0); work (12.3)
O7: at (1.427, 0.965, -0.650); relaxed (1.426, 0.982, -0.697); force (133.5, 218.4, -183.2); work (6.1)
C8: at (1.519, 1.097, -2.237); relaxed (1.582, 1.025, -2.096); force (637.8, -471.0, 573.4); work (77.5)
H9: at (-3.663, -1.841, -0.166); relaxed (-3.635, -1.797, -0.130); force (100.4, 69.3, 45.6); work (3.8)
H10: at (-0.602, -0.981, 2.722); relaxed (-0.651, -1.025, 2.820); force (53.1, -210.5, 417.8); work (23.8)
H11: at (-0.957, 1.299, 1.221); relaxed (-0.974, 1.330, 1.126); force (-355.1, 270.3, -340.2); work (23.4)
H12: at (1.424, -0.149, 1.755); relaxed (1.422, -0.218, 1.718); force (-190.6, 3.7, -128.2); work (2.4)
H13: at (1.090, -1.018, -0.622); relaxed (1.051, -1.048, -0.633); force (112.6, -178.5, 6.3); work (0.4)
H14: at (-0.232, -0.081, -0.759); relaxed (-0.384, -0.017, -0.765); force (-169.1, 1.0, -83.4); work (13.1)
H15: at (2.315, 1.813, -2.365); relaxed (2.223, 1.871, -2.324); force (-40.4, 42.1, -27.8); work (2.5)
H16: at (2.027, 0.007, -2.339); relaxed (2.047, 0.109, -2.472); force (-159.2, 236.1, -106.0); work (17.5)
H17: at (0.594, 1.263, -2.486); relaxed (0.618, 1.157, -2.597); force (-456.7, 80.5, -214.5); work (2.2)

Sum of the work: 275.1 kJ/mol. Energy above the relaxed shape: 279.3 kJ/mol

# COC(O)(O)Cc1ccncc1

C1: at (1.885, -2.381, -0.049); relaxed (1.885, -2.381, -0.049); force (1.3, -1.4, 0.8); work (0.0)
O2: at (0.970, -1.384, -0.480); relaxed (0.970, -1.384, -0.480); force (-1.3, 1.8, 2.0); work (0.0)
C3: at (-0.315, -1.505, 0.042); relaxed (-0.315, -1.505, 0.042); force (7.6, -1.1, -1.5); work (0.0)
O4: at (-0.315, -1.358, 1.437); relaxed (-0.315, -1.358, 1.437); force (-2.9, -1.6, 0.6); work (0.0)
O5: at (-0.862, -2.757, -0.205); relaxed (-0.862, -2.757, -0.205); force (-2.7, 1.0, 2.0); work (0.0)
C6: at (-1.165, -0.449, -0.658); relaxed (-1.165, -0.449, -0.658); force (24.1, 9.3, -23.3); work (0.0)
C7: at (-0.703, 0.948, -0.360); relaxed (-0.703, 0.948, -0.360); force (-350.5, -101.2, 323.8); work (0.0)
C8: at (0.214, 1.665, -0.932); relaxed (0.308, 1.561, -1.096); force (502.1, -567.9, -899.9); work (126.9)
C9: at (0.715, 2.842, -0.753); relaxed (0.715, 2.842, -0.753); force (47.2, 424.1, 210.1); work (0.0)
N10: at (0.196, 3.545, 0.261); relaxed (0.196, 3.545, 0.261); force (5.9, 101.4, 57.7); work (0.0)
C11: at (-0.773, 2.954, 0.961); relaxed (-0.773, 2.954, 0.961); force (0.9, 13.3, 7.0); work (0.0)
C12: at (-1.251, 1.675, 0.693); relaxed (-1.251, 1.675, 0.693); force (-76.5, -23.5, 69.1); work (0.0)
H13: at (1.969, -2.398, 1.038); relaxed (1.969, -2.398, 1.038); force (-0.4, 0.2, -0.6); work (0.0)
H14: at (2.844, -2.115, -0.481); relaxed (2.844, -2.115, -0.481); force (-1.2, 0.3, -0.1); work (0.0)
H15: at (1.583, -3.364, -0.409); relaxed (1.583, -3.364, -0.409); force (0.0, 0.7, -0.1); work (0.0)
H16: at (0.058, -0.495, 1.641); relaxed (0.058, -0.495, 1.641); force (1.6, 1.0, 1.2); work (0.0)
H17: at (-0.868, -3.235, 0.628); relaxed (-0.868, -3.235, 0.628); force (0.0, 1.1, -1.3); work (0.0)
H18: at (-2.188, -0.592, -0.315); relaxed (-2.188, -0.592, -0.315); force (4.2, 7.8, 0.7); work (0.0)
H19: at (-1.122, -0.656, -1.725); relaxed (-1.122, -0.656, -1.725); force (2.4, 1.3, -1.8); work (0.0)
H20: at (0.778, 1.042, -1.920); relaxed (0.778, 1.042, -1.920); force (-147.9, 164.6, 257.1); work (0.0)
H21: at (1.499, 3.333, -1.315); relaxed (1.499, 3.333, -1.315); force (-10.7, -35.1, -10.7); work (0.0)
H22: at (-1.192, 3.532, 1.775); relaxed (-1.192, 3.532, 1.775); force (0.9, -3.0, -2.4); work (0.0)
H23: at (-2.049, 1.259, 1.294); relaxed (-2.049, 1.259, 1.294); force (-4.2, 7.1, 9.9); work (0.0)

Sum of the work: 126.9 kJ/mol. Energy above the relaxed shape: 139.0 kJ/mol

# C=C[C@@H](S/C=C\c1ccc(N)cc1)[C@H]1CO1

C1: at (3.194, -1.471, -3.361); relaxed (3.243, -1.451, -3.339); force (376.6, -144.3, -121.0); work (6.5)
C2: at (2.442, -0.548, -2.889); relaxed (2.438, -0.517, -2.836); force (-17.7, 232.3, 145.2); work (7.5)
C3: at (1.072, -0.739, -2.491); relaxed (0.985, -0.737, -2.551); force (-389.2, -6.2, -360.1); work (27.7)
S4: at (0.847, -0.659, -0.806); relaxed (0.794, -0.645, -0.739); force (62.5, 64.6, 361.0); work (10.9)
C5: at (-0.855, -0.821, -0.520); relaxed (-0.942, -0.830, -0.595); force (-228.6, -77.9, -427.4); work (26.3)
C6: at (-1.714, -0.537, 0.456); relaxed (-1.687, -0.568, 0.493); force (77.3, -11.7, 223.9); work (5.4)
C7: at (-1.260, -0.106, 1.815); relaxed (-1.276, -0.064, 1.801); force (-291.0, 66.9, -131.0); work (4.6)
C8: at (-2.236, 0.572, 2.575); relaxed (-2.229, 0.578, 2.601); force (82.4, 64.4, 230.4); work (3.5)
C9: at (-1.941, 1.135, 3.850); relaxed (-1.906, 1.103, 3.840); force (216.6, -210.1, -306.8); work (8.7)
C10: at (-0.623, 1.014, 4.350); relaxed (-0.605, 0.995, 4.337); force (-25.9, -55.4, -7.6); work (0.3)
N11: at (-0.334, 1.499, 5.625); relaxed (-0.285, 1.471, 5.610); force (-6.0, -7.6, 3.0); work (-0.1)
C12: at (0.346, 0.285, 3.641); relaxed (0.348, 0.333, 3.564); force (-19.5, -14.2, -235.6); work (8.7)
C13: at (-0.012, -0.225, 2.286); relaxed (0.018, -0.188, 2.320); force (-10.6, 233.6, 540.3); work (13.3)
C14: at (0.116, 0.334, -3.316); relaxed (0.151, 0.296, -3.264); force (151.5, -474.3, 138.2); work (15.3)
C15: at (-0.284, 0.027, -4.642); relaxed (-0.250, 0.078, -4.651); force (141.4, 85.4, -428.5); work (6.5)
O16: at (-1.199, -0.173, -3.658); relaxed (-1.190, -0.072, -3.582); force (-102.5, 72.0, 160.4); work (9.3)
H17: at (2.885, -2.460, -3.522); relaxed (2.878, -2.445, -3.561); force (-68.9, -110.4, -19.8); work (-0.2)
H18: at (4.290, -1.333, -3.560); relaxed (4.285, -1.245, -3.536); force (-121.4, 19.1, 11.5); work (1.3)
H19: at (2.866, 0.410, -2.649); relaxed (2.826, 0.470, -2.608); force (14.9, 42.7, -7.7); work (0.8)
H20: at (0.732, -1.747, -2.809); relaxed (0.680, -1.729, -2.888); force (8.8, 49.4, -19.5); work (1.0)
H21: at (-1.422, -1.121, -1.507); relaxed (-1.429, -1.183, -1.493); force (129.6, 35.7, 173.2); work (-0.3)
H22: at (-2.801, -0.736, 0.390); relaxed (-2.752, -0.724, 0.372); force (87.3, 17.2, -42.6); work (2.6)
H23: at (-3.241, 0.668, 2.238); relaxed (-3.243, 0.675, 2.235); force (-51.2, -0.9, -44.7); work (0.1)
H24: at (-2.651, 1.636, 4.384); relaxed (-2.665, 1.597, 4.434); force (-172.1, 115.9, 126.6); work (2.1)
H25: at (0.642, 1.665, 5.688); relaxed (0.689, 1.691, 5.736); force (69.8, 25.6, 47.8); work (3.1)
H26: at (-0.865, 2.286, 5.965); relaxed (-0.873, 2.222, 5.929); force (-3.9, -10.2, -28.5); work (0.9)
H27: at (1.423, 0.218, 3.974); relaxed (1.354, 0.211, 3.945); force (-142.7, 0.3, -24.4); work (5.3)
H28: at (0.706, -0.679, 1.775); relaxed (0.779, -0.720, 1.767); force (283.5, -185.7, -201.5); work (15.0)
H29: at (0.231, 1.269, -2.940); relaxed (0.260, 1.314, -2.904); force (-21.9, 270.7, 80.5); work (7.2)
H30: at (-0.371, 0.918, -5.383); relaxed (-0.428, 0.926, -5.298); force (-37.8, -145.0, 123.9); work (5.8)
H31: at (0.042, -0.897, -5.161); relaxed (0.035, -0.847, -5.139); force (8.6, 57.9, 41.0); work (1.9)

Sum of the work: 200.9 kJ/mol. Energy above the relaxed shape: 201.9 kJ/mol

# C=C[C@@H](CC(C)=O)N/C=C\CN

C1: at (-3.025, 1.603, 0.891); relaxed (-3.070, 1.599, 0.770); force (135.4, 30.4, -920.4); work (52.6)
C2: at (-2.117, 0.929, -0.095); relaxed (-2.200, 1.006, -0.045); force (-614.1, 526.6, 158.7); work (49.7)
C3: at (-1.227, -0.070, 0.365); relaxed (-1.260, -0.070, 0.410); force (30.9, -88.3, 191.3); work (3.8)
C4: at (-1.421, -1.391, -0.306); relaxed (-1.510, -1.401, -0.314); force (-501.2, 98.0, 52.0); work (21.6)
C5: at (-1.276, -1.250, -1.724); relaxed (-1.255, -1.307, -1.809); force (121.6, -238.8, -315.6); work (21.5)
C6: at (0.009, -1.931, -2.210); relaxed (0.027, -1.895, -2.332); force (128.6, 42.7, -370.4); work (24.5)
O7: at (-2.098, -0.884, -2.541); relaxed (-2.067, -0.785, -2.543); force (1.1, 57.4, 77.5); work (2.8)
N8: at (0.088, 0.384, 0.270); relaxed (0.128, 0.318, 0.169); force (271.0, -210.2, -219.7); work (23.5)
C9: at (0.560, 1.505, 0.834); relaxed (0.599, 1.473, 0.778); force (524.1, -78.5, 17.5); work (11.0)
C10: at (1.977, 1.718, 1.072); relaxed (1.893, 1.717, 1.041); force (-545.4, -93.6, -82.6); work (24.2)
C11: at (2.954, 0.652, 0.686); relaxed (3.001, 0.756, 0.720); force (375.9, 488.4, 299.4); work (39.3)
N12: at (2.693, -0.560, 1.306); relaxed (2.687, -0.607, 1.189); force (92.8, -456.5, -942.4); work (65.6)
H13: at (-3.151, 1.315, 1.812); relaxed (-3.128, 1.332, 1.817); force (-0.7, -167.4, 479.9); work (-0.2)
H14: at (-3.874, 2.317, 0.528); relaxed (-3.750, 2.358, 0.412); force (193.5, -114.5, 39.0); work (7.4)
H15: at (-2.197, 1.300, -1.206); relaxed (-2.148, 1.280, -1.091); force (43.4, -96.8, 229.9); work (15.3)
H16: at (-1.282, -0.262, 1.418); relaxed (-1.443, -0.246, 1.479); force (-141.3, -8.9, 93.5); work (14.2)
H17: at (-0.897, -2.188, 0.062); relaxed (-0.868, -2.164, 0.130); force (183.7, -155.9, 101.5); work (4.2)
H18: at (-2.544, -1.708, -0.151); relaxed (-2.550, -1.688, -0.165); force (182.2, 77.5, -5.6); work (0.3)
H19: at (0.109, -1.663, -3.403); relaxed (0.091, -1.748, -3.406); force (-67.3, -119.6, 251.7); work (5.3)
H20: at (0.042, -3.122, -2.057); relaxed (0.064, -2.959, -2.099); force (13.0, 286.4, -4.8); work (23.6)
H21: at (0.912, -1.309, -1.935); relaxed (0.874, -1.421, -1.836); force (-67.7, -126.0, 74.2); work (12.0)
H22: at (0.680, -0.443, 0.269); relaxed (0.783, -0.444, 0.312); force (66.5, 71.7, 19.6); work (3.8)
H23: at (-0.214, 2.166, 0.932); relaxed (-0.155, 2.217, 1.000); force (-121.8, 219.7, 83.4); work (4.8)
H24: at (2.141, 2.673, 1.491); relaxed (2.152, 2.677, 1.461); force (91.0, 63.7, 27.1); work (0.2)
H25: at (4.029, 1.103, 1.272); relaxed (3.938, 1.136, 1.134); force (-219.0, -78.1, -203.0); work (22.7)
H26: at (3.138, 0.770, -0.387); relaxed (3.135, 0.691, -0.364); force (-6.7, -122.2, 15.5); work (5.0)
H27: at (2.728, -0.633, 2.187); relaxed (2.577, -0.595, 2.195); force (10.5, 43.3, 801.3); work (3.2)
H28: at (3.436, -1.287, 0.982); relaxed (3.458, -1.229, 0.985); force (-180.4, 149.5, 51.4); work (2.4)

Sum of the work: 464.3 kJ/mol. Energy above the relaxed shape: 483.7 kJ/mol